Conformers (calculated, isolated molecules, atoms numbered as in the SMILES, hydrogens last, ±0.1 kcal/mol):

C=C[C@H]1CC[C@@H](F)SC[C@H]1NO

{"conformer": "1", "shape": "C1-C2-C3-C4 129°; C9-C10-N11-O12 77°; C10-N11-O12-H26 -127°", "delta_e_kcal_per_mol": 0.00}
{"conformer": "2", "shape": "C1-C2-C3-C4 121°; C9-C10-N11-O12 -52°; C10-N11-O12-H26 -122°", "delta_e_kcal_per_mol": 1.07}
{"conformer": "3", "shape": "C1-C2-C3-C4 119°; C9-C10-N11-O12 -53°; C10-N11-O12-H26 -123°", "delta_e_kcal_per_mol": 1.14}
{"conformer": "4", "shape": "C1-C2-C3-C4 -1°; C9-C10-N11-O12 -70°; C10-N11-O12-H26 129°", "delta_e_kcal_per_mol": 1.65}
{"conformer": "5", "shape": "C1-C2-C3-C4 121°; C9-C10-N11-O12 -55°; C10-N11-O12-H26 -124°", "delta_e_kcal_per_mol": 1.66}

C=C[C@H]1CC[C@@H](F)SC[C@@H]1NO

{"conformer": "1", "shape": "C1-C2-C3-C4 119°; C9-C10-N11-O12 75°; C10-N11-O12-H26 -131°", "delta_e_kcal_per_mol": 0.00}
{"conformer": "2", "shape": "C1-C2-C3-C4 12°; C9-C10-N11-O12 178°; C10-N11-O12-H26 -124°", "delta_e_kcal_per_mol": 0.29}
{"conformer": "3", "shape": "C1-C2-C3-C4 108°; C9-C10-N11-O12 -56°; C10-N11-O12-H26 -113°", "delta_e_kcal_per_mol": 0.93}
{"conformer": "4", "shape": "C1-C2-C3-C4 120°; C9-C10-N11-O12 74°; C10-N11-O12-H26 -128°", "delta_e_kcal_per_mol": 1.43}
{"conformer": "5", "shape": "C1-C2-C3-C4 111°; C9-C10-N11-O12 -63°; C10-N11-O12-H26 -112°", "delta_e_kcal_per_mol": 2.10}

C=C[C@H]1CC[C@H](N(C)C)[C@H]2CCCN[C@H]21

{"conformer": "1", "shape": "C1-C2-C3-C4 -6°; C5-C6-N7-C8 72°; C2 on C3 equatorial; N7 on C6 equatorial; C11 on C10 equatorial; N14 on C15 axial; C6 on C10 axial; C3 on C15 equatorial", "delta_e_kcal_per_mol": 0.00}
{"conformer": "2", "shape": "C1-C2-C3-C4 -145°; C5-C6-N7-C8 71°; C2 on C3 equatorial; N7 on C6 equatorial; C11 on C10 equatorial; N14 on C15 axial; C6 on C10 axial; C3 on C15 equatorial", "delta_e_kcal_per_mol": 1.24}
{"conformer": "3", "shape": "C1-C2-C3-C4 129°; C5-C6-N7-C8 -80°; C2 on C3 equatorial; N7 on C6 equatorial; C11 on C10 equatorial; N14 on C15 axial; C6 on C10 axial; C3 on C15 equatorial", "delta_e_kcal_per_mol": 3.04}
{"conformer": "4", "shape": "C1-C2-C3-C4 -144°; C5-C6-N7-C8 -81°; C2 on C3 equatorial; N7 on C6 equatorial; C11 on C10 equatorial; N14 on C15 axial; C6 on C10 axial; C3 on C15 equatorial", "delta_e_kcal_per_mol": 3.35}
{"conformer": "5", "shape": "C1-C2-C3-C4 -5°; C5-C6-N7-C8 73°", "delta_e_kcal_per_mol": 6.70}

C=C[C@H]1CC[C@H](N(C)C)[C@@H]2CCCN[C@H]21

{"conformer": "1", "shape": "C1-C2-C3-C4 105°; C5-C6-N7-C8 -52°; C2 on C3 axial; N7 on C6 axial; C11 on C10 equatorial; N14 on C15 equatorial; C6 on C10 equatorial; C3 on C15 equatorial", "delta_e_kcal_per_mol": 0.00}
{"conformer": "2", "shape": "C1-C2-C3-C4 22°; C5-C6-N7-C8 -50°; C2 on C3 axial; N7 on C6 axial; C11 on C10 equatorial; N14 on C15 equatorial; C6 on C10 equatorial; C3 on C15 equatorial", "delta_e_kcal_per_mol": 0.03}
{"conformer": "3", "shape": "C1-C2-C3-C4 -136°; C5-C6-N7-C8 -53°; C2 on C3 axial; N7 on C6 axial; C11 on C10 equatorial; N14 on C15 equatorial; C6 on C10 equatorial; C3 on C15 equatorial", "delta_e_kcal_per_mol": 1.54}
{"conformer": "4", "shape": "C1-C2-C3-C4 102°; C5-C6-N7-C8 64°; C2 on C3 axial; N7 on C6 axial; C11 on C10 equatorial; N14 on C15 equatorial; C6 on C10 equatorial; C3 on C15 equatorial", "delta_e_kcal_per_mol": 1.97}
{"conformer": "5", "shape": "C1-C2-C3-C4 107°; C5-C6-N7-C8 119°; C2 on C3 axial; N7 on C6 axial; C11 on C10 equatorial; N14 on C15 equatorial; C6 on C10 equatorial; C3 on C15 equatorial", "delta_e_kcal_per_mol": 2.08}

C=C[C@H]1CC[C@H](N(C)C)[C@@H]2CCCN[C@@H]21

{"conformer": "1", "shape": "C1-C2-C3-C4 -11°; C5-C6-N7-C8 176°; C2 on C3 equatorial; N7 on C6 equatorial; C11 on C10 axial; N14 on C15 equatorial; C6 on C10 equatorial; C3 on C15 axial", "delta_e_kcal_per_mol": 0.00}
{"conformer": "2", "shape": "C1-C2-C3-C4 107°; C5-C6-N7-C8 178°; C2 on C3 equatorial; N7 on C6 equatorial; C11 on C10 axial; N14 on C15 equatorial; C6 on C10 equatorial; C3 on C15 axial", "delta_e_kcal_per_mol": 0.37}
{"conformer": "3", "shape": "C1-C2-C3-C4 -119°; C5-C6-N7-C8 178°; C2 on C3 equatorial; N7 on C6 equatorial; C11 on C10 axial; N14 on C15 equatorial; C6 on C10 equatorial; C3 on C15 axial", "delta_e_kcal_per_mol": 2.10}
{"conformer": "4", "shape": "C1-C2-C3-C4 106°; C5-C6-N7-C8 91°; C2 on C3 equatorial; N7 on C6 equatorial; C11 on C10 axial; N14 on C15 equatorial; C6 on C10 equatorial; C3 on C15 axial", "delta_e_kcal_per_mol": 2.56}
{"conformer": "5", "shape": "C1-C2-C3-C4 -99°; C5-C6-N7-C8 -48°; C2 on C3 equatorial; N7 on C6 equatorial; C11 on C10 axial; N14 on C15 equatorial; C6 on C10 equatorial; C3 on C15 axial", "delta_e_kcal_per_mol": 3.01}

C=C[C@H]1CC[C@H](N(C)C[N+](=O)[O-])[C@@H]1F

{"conformer": "1", "shape": "C1-C2-C3-C4 8°; C5-C6-N7-C8 61°; C6-N7-C9-N10 -68°; N7-C9-N10-O11 -95°", "delta_e_kcal_per_mol": 0.00}
{"conformer": "2", "shape": "C1-C2-C3-C4 -113°; C5-C6-N7-C8 -172°; C6-N7-C9-N10 66°; N7-C9-N10-O11 -88°", "delta_e_kcal_per_mol": 0.83}
{"conformer": "3", "shape": "C1-C2-C3-C4 2°; C5-C6-N7-C8 170°; C6-N7-C9-N10 129°; N7-C9-N10-O11 -97°", "delta_e_kcal_per_mol": 2.47}
{"conformer": "4", "shape": "C1-C2-C3-C4 118°; C5-C6-N7-C8 169°; C6-N7-C9-N10 127°; N7-C9-N10-O11 -97°", "delta_e_kcal_per_mol": 2.82}
{"conformer": "5", "shape": "C1-C2-C3-C4 6°; C5-C6-N7-C8 168°; C6-N7-C9-N10 127°; N7-C9-N10-O11 -88°", "delta_e_kcal_per_mol": 2.99}